## Tautomeric equilibria (computed, isolated molecules, 298.15 K, ±0.016 eV)

tautomer A: tautomer B, ΔH (A to B) (eV), ΔG (A to B) (eV), B at equilibrium (%)
O=CCNC(=O)NCc1ccccc1: O=CCN=C(O)NCc1ccccc1, 0.727, 0.753, <1
O=CCNC(=O)NCc1ccccc1: O=C(NC=CO)NCc1ccccc1, 0.196, 0.234, <1
O=CCNC(=O)NCc1ccccc1: O=CCNC(O)=NCc1ccccc1, 0.731, 0.737, <1
O=CCNC(=O)NCc1ccccc1: OC=CN=C(O)NCc1ccccc1, 0.818, 0.839, <1
C#CCNCC(=O)OC: C#CCNC=C(O)OC, 1.144, 1.127, <1
C#CCNCC(N)=O: C#CCNCC(=N)O, 0.515, 0.532, <1
C#CCNCC(N)=O: C#CCNC=C(N)O, 0.896, 0.899, <1
C#CCNCC=O: C#CCNC=CO, 0.245, 0.240, <1
C#CCNCOC(C)=O: C#CCNCOC(=C)O, 1.147, 1.180, <1
C=CCNCC(=O)OC: C=CCNC=C(O)OC, 1.134, 1.146, <1
C=CCNCC(C)=O: C=CCNC=C(C)O, 0.280, 0.296, <1
C=CCNCC(C)=O: C=CCNCC(=C)O, 0.459, 0.516, <1
C=CCNCC=O: C=CCNC=CO, 0.253, 0.255, <1
C=CCNCOC(C)=O: C=CCNCOC(=C)O, 1.141, 1.170, <1
CC(=O)CNCBr: C=C(O)CNCBr, 0.502, 0.544, <1
CC(=O)CNCBr: CC(O)=CNCBr, 0.351, 0.375, <1
CC(=O)CNCC#N: C=C(O)CNCC#N, 0.495, 0.529, <1
CC(=O)CNCC#N: CC(O)=CNCC#N, 0.294, 0.320, <1